# Enthalpies of homolysis, computed (isolated molecules, 298.15 K, ±2 kJ/mol)

## OCOCc1ccccc1

{"bond": "C-H", "radicals_formed": "OCOCc1[c]cccc1 + [H] (hydrogen atom)", "enthalpy_of_homolysis_kj_per_mol": 472}
{"bond": "C-H", "radicals_formed": "OCOCc1cc[c]cc1 + [H] (hydrogen atom)", "enthalpy_of_homolysis_kj_per_mol": 472}
{"bond": "C-H", "radicals_formed": "OCOCc1c[c]ccc1 + [H] (hydrogen atom)", "enthalpy_of_homolysis_kj_per_mol": 471}
{"bond": "O-H", "radicals_formed": "[O]COCc1ccccc1 + [H] (hydrogen atom)", "enthalpy_of_homolysis_kj_per_mol": 439}
{"bond": "C-C", "radicals_formed": "[CH2]OCO + [c]1ccccc1 (phenyl radical)", "enthalpy_of_homolysis_kj_per_mol": 418}
{"bond": "C-O", "radicals_formed": "[OH] (hydroxyl radical) + [CH2]OCc1ccccc1", "enthalpy_of_homolysis_kj_per_mol": 411}
{"bond": "C-H", "radicals_formed": "O[CH]OCc1ccccc1 + [H] (hydrogen atom)", "enthalpy_of_homolysis_kj_per_mol": 404}
{"bond": "C-O", "radicals_formed": "[CH2]O + [O]Cc1ccccc1", "enthalpy_of_homolysis_kj_per_mol": 374}
{"bond": "C-H", "radicals_formed": "OCO[CH]c1ccccc1 + [H] (hydrogen atom)", "enthalpy_of_homolysis_kj_per_mol": 352}
{"bond": "C-O", "radicals_formed": "[O]CO + [CH2]c1ccccc1 (benzyl radical)", "enthalpy_of_homolysis_kj_per_mol": 302}

## CC(=O)NC=NOC(=O)C[Si](C)(C)C

{"bond": "C-H", "radicals_formed": "CC(=O)N[C]=NOC(=O)C[Si](C)(C)C + [H] (hydrogen atom)", "enthalpy_of_homolysis_kj_per_mol": 460}
{"bond": "C-N", "radicals_formed": "CC([NH])=O + [CH]=NOC(=O)C[Si](C)(C)C", "enthalpy_of_homolysis_kj_per_mol": 458}
{"bond": "N-H", "radicals_formed": "CC(=O)[N]C=NOC(=O)C[Si](C)(C)C + [H] (hydrogen atom)", "enthalpy_of_homolysis_kj_per_mol": 426}
{"bond": "C-H", "radicals_formed": "[CH2][Si](C)(C)CC(=O)ON=CNC(C)=O + [H] (hydrogen atom)", "enthalpy_of_homolysis_kj_per_mol": 424}
{"bond": "C-H", "radicals_formed": "[CH2]C(=O)NC=NOC(=O)C[Si](C)(C)C + [H] (hydrogen atom)", "enthalpy_of_homolysis_kj_per_mol": 410}
{"bond": "C-H", "radicals_formed": "CC(=O)NC=NOC(=O)[CH][Si](C)(C)C + [H] (hydrogen atom)", "enthalpy_of_homolysis_kj_per_mol": 405}
{"bond": "C-C", "radicals_formed": "CC(=O)NC=NO[C]=O + [CH2][Si](C)(C)C", "enthalpy_of_homolysis_kj_per_mol": 392}
{"bond": "C-Si", "radicals_formed": "CC(=O)NC=NOC(=O)C[Si](C)C + [CH3] (methyl radical)", "enthalpy_of_homolysis_kj_per_mol": 389}
{"bond": "C-C", "radicals_formed": "[CH3] (methyl radical) + C[Si](C)(C)CC(=O)ON=CN[C]=O", "enthalpy_of_homolysis_kj_per_mol": 380}
{"bond": "C-Si", "radicals_formed": "[CH2]C(=O)ON=CNC(C)=O + C[Si](C)C", "enthalpy_of_homolysis_kj_per_mol": 379}
{"bond": "C-N", "radicals_formed": "C[C]=O (acetyl radical) + C[Si](C)(C)CC(=O)ON=C[NH]", "enthalpy_of_homolysis_kj_per_mol": 364}
{"bond": "C-O", "radicals_formed": "CC(=O)NC=N[O] + C[Si](C)(C)C[C]=O", "enthalpy_of_homolysis_kj_per_mol": 328}
{"bond": "N-O", "radicals_formed": "CC(=O)NC=[N] + C[Si](C)(C)CC([O])=O", "enthalpy_of_homolysis_kj_per_mol": 229}

## c1ccc(CCCCCCc2ccccc2)cc1

{"bond": "C-H", "radicals_formed": "[c]1ccc(CCCCCCc2ccccc2)cc1 + [H] (hydrogen atom)", "enthalpy_of_homolysis_kj_per_mol": 472}
{"bond": "C-H", "radicals_formed": "[c]1ccccc1CCCCCCc1ccccc1 + [H] (hydrogen atom)", "enthalpy_of_homolysis_kj_per_mol": 471}
{"bond": "C-H", "radicals_formed": "[c]1cccc(CCCCCCc2ccccc2)c1 + [H] (hydrogen atom)", "enthalpy_of_homolysis_kj_per_mol": 471}
{"bond": "C-C", "radicals_formed": "[c]1ccccc1 (phenyl radical) + [CH2]CCCCCc1ccccc1", "enthalpy_of_homolysis_kj_per_mol": 436}
{"bond": "C-H", "radicals_formed": "[CH](CCCCc1ccccc1)Cc1ccccc1 + [H] (hydrogen atom)", "enthalpy_of_homolysis_kj_per_mol": 413}
{"bond": "C-H", "radicals_formed": "[CH](CCCc1ccccc1)CCc1ccccc1 + [H] (hydrogen atom)", "enthalpy_of_homolysis_kj_per_mol": 407}
{"bond": "C-C", "radicals_formed": "[CH2]Cc1ccccc1 + [CH2]CCCc1ccccc1", "enthalpy_of_homolysis_kj_per_mol": 380}
{"bond": "C-C", "radicals_formed": "[CH2]CCc1ccccc1 + [CH2]CCc1ccccc1", "enthalpy_of_homolysis_kj_per_mol": 379}
{"bond": "C-H", "radicals_formed": "[CH](CCCCCc1ccccc1)c1ccccc1 + [H] (hydrogen atom)", "enthalpy_of_homolysis_kj_per_mol": 374}
{"bond": "C-C", "radicals_formed": "[CH2]c1ccccc1 (benzyl radical) + [CH2]CCCCc1ccccc1", "enthalpy_of_homolysis_kj_per_mol": 329}

## CN(C)c1ccc(C#N)nc1

{"bond": "C-C", "radicals_formed": "CN(C)c1cc[c]nc1 + [C]#N", "enthalpy_of_homolysis_kj_per_mol": 541}
{"bond": "C-H", "radicals_formed": "CN(C)c1c[c]c(C#N)nc1 + [H] (hydrogen atom)", "enthalpy_of_homolysis_kj_per_mol": 476}
{"bond": "C-H", "radicals_formed": "CN(C)c1[c]cc(C#N)nc1 + [H] (hydrogen atom)", "enthalpy_of_homolysis_kj_per_mol": 467}
{"bond": "C-H", "radicals_formed": "CN(C)c1[c]nc(C#N)cc1 + [H] (hydrogen atom)", "enthalpy_of_homolysis_kj_per_mol": 440}
{"bond": "C-N", "radicals_formed": "C[N]C + N#Cc1cc[c]cn1", "enthalpy_of_homolysis_kj_per_mol": 409}
{"bond": "C-H", "radicals_formed": "[CH2]N(C)c1ccc(C#N)nc1 + [H] (hydrogen atom)", "enthalpy_of_homolysis_kj_per_mol": 379}
{"bond": "C-N", "radicals_formed": "[CH3] (methyl radical) + C[N]c1ccc(C#N)nc1", "enthalpy_of_homolysis_kj_per_mol": 301}

## COC(C)CS

{"bond": "C-H", "radicals_formed": "[CH2]C(CS)OC + [H] (hydrogen atom)", "enthalpy_of_homolysis_kj_per_mol": 426}
{"bond": "C-H", "radicals_formed": "[CH2]OC(C)CS + [H] (hydrogen atom)", "enthalpy_of_homolysis_kj_per_mol": 400}
{"bond": "C-H", "radicals_formed": "CO[C](C)CS + [H] (hydrogen atom)", "enthalpy_of_homolysis_kj_per_mol": 391}
{"bond": "C-H", "radicals_formed": "COC(C)[CH]S + [H] (hydrogen atom)", "enthalpy_of_homolysis_kj_per_mol": 388}
{"bond": "S-H", "radicals_formed": "COC(C)C[S] + [H] (hydrogen atom)", "enthalpy_of_homolysis_kj_per_mol": 367}
{"bond": "C-O", "radicals_formed": "C[O] (methoxy radical) + C[CH]CS", "enthalpy_of_homolysis_kj_per_mol": 358}
{"bond": "C-C", "radicals_formed": "CO[CH]CS + [CH3] (methyl radical)", "enthalpy_of_homolysis_kj_per_mol": 356}
{"bond": "C-O", "radicals_formed": "[CH3] (methyl radical) + CC([O])CS", "enthalpy_of_homolysis_kj_per_mol": 352}
{"bond": "C-C", "radicals_formed": "C[CH]OC + [CH2]S", "enthalpy_of_homolysis_kj_per_mol": 335}
{"bond": "C-S", "radicals_formed": "[CH2]C(C)OC + [SH] (sulfanyl radical)", "enthalpy_of_homolysis_kj_per_mol": 321}

## CC(=O)C1CNCNC1

{"bond": "N-H", "radicals_formed": "CC(=O)C1C[N]CNC1 + [H] (hydrogen atom)", "enthalpy_of_homolysis_kj_per_mol": 402}
{"bond": "C-H", "radicals_formed": "[CH2]C(=O)C1CNCNC1 + [H] (hydrogen atom)", "enthalpy_of_homolysis_kj_per_mol": 402}
{"bond": "C-H", "radicals_formed": "CC(=O)C1[CH]NCNC1 + [H] (hydrogen atom)", "enthalpy_of_homolysis_kj_per_mol": 397}
{"bond": "C-H", "radicals_formed": "CC(=O)C1CN[CH]NC1 + [H] (hydrogen atom)", "enthalpy_of_homolysis_kj_per_mol": 389}
{"bond": "C-H", "radicals_formed": "CC(=O)[C]1CNCNC1 + [H] (hydrogen atom)", "enthalpy_of_homolysis_kj_per_mol": 386}
{"bond": "C-C", "radicals_formed": "C[C]=O (acetyl radical) + [CH]1CNCNC1", "enthalpy_of_homolysis_kj_per_mol": 352}
{"bond": "C-C", "radicals_formed": "[CH3] (methyl radical) + O=[C]C1CNCNC1", "enthalpy_of_homolysis_kj_per_mol": 350}